Calculated reaction energies (gas phase, 298.15 K, ±0.5 to 1 kcal/mol)

reaction,type,ΔH (kcal/mol),ΔG (kcal/mol)
CC(=O)Oc1nccc(Cl)n1 + ClCl (chlorine) → O=C(CCl)Oc1nccc(Cl)n1 + Cl (hydrogen chloride),chlorination of a saturated carbon,-22.3,-21.5
CC(=O)Oc1nccc(Cl)n1 + ClCl (chlorine) → CC(=O)Oc1nc(Cl)cc(Cl)n1 + Cl (hydrogen chloride),chlorination of the aromatic ring,-29.5,-28.9
CC(=O)Oc1nccc(Cl)n1 + C (methane) → CC (ethane) + O=COc1nccc(Cl)n1,exchange of groups with methane,10.8,10.2
CC(=O)Oc1nccc(Cl)n1 + O[N+](=O)[O-] (nitric acid) → CC(=O)Oc1ncc([N+](=O)[O-])c(Cl)n1 + O (water),nitration of the aromatic ring with nitric acid,-19.4,-18.0
CC(=O)Oc1nccc(Cl)n1 + O (water) → CC(=O)O (acetic acid) + Oc1nccc(Cl)n1,hydrolysis of the C(=O)-O bond,-8.1,-9.1
CC(=O)Oc1nccc(Cl)n1 + O[N+](=O)[O-] (nitric acid) → CC(=O)Oc1nc(Cl)cc([N+](=O)[O-])n1 + O (water),nitration of the aromatic ring with nitric acid,-24.3,-23.0
CC(=O)Oc1nccc(Cl)n1 + ClCl (chlorine) → CC(=O)Oc1ncc(Cl)c(Cl)n1 + Cl (hydrogen chloride),chlorination of the aromatic ring,-25.3,-24.7
CC(=O)Nc1cccc(CCS(C)(=O)=O)c1 + ClCl (chlorine) → CC(=O)Nc1ccc(Cl)c(CCS(C)(=O)=O)c1 + Cl (hydrogen chloride),chlorination of the aromatic ring,-28.4,-28.2
CC(=O)Nc1cccc(CCS(C)(=O)=O)c1 + ClCl (chlorine) → CC(=O)Nc1cccc(CC(Cl)S(C)(=O)=O)c1 + Cl (hydrogen chloride),chlorination of a saturated carbon,-25.3,-25.1
CC(=O)Nc1cccc(CCS(C)(=O)=O)c1 + O (water) → CC(=O)O (acetic acid) + CS(=O)(=O)CCc1cccc(N)c1,hydrolysis of the C(=O)-N bond,1.4,-0.2
CC(=O)Nc1cccc(CCS(C)(=O)=O)c1 + O[N+](=O)[O-] (nitric acid) → CC(=O)Nc1cc(CCS(C)(=O)=O)ccc1[N+](=O)[O-] + O (water),nitration of the aromatic ring with nitric acid,-29.1,-27.9
CC(=O)Nc1cccc(CCS(C)(=O)=O)c1 + O[N+](=O)[O-] (nitric acid) → CC(=O)Nc1cccc(CCS(C)(=O)=O)c1[N+](=O)[O-] + O (water),nitration of the aromatic ring with nitric acid,-26.0,-24.4
CC(=O)Nc1cccc(CCS(C)(=O)=O)c1 + ClCl (chlorine) → CC(=O)Nc1cccc(C(Cl)CS(C)(=O)=O)c1 + Cl (hydrogen chloride),chlorination of a saturated carbon,-28.4,-27.7
CC(=O)Nc1cccc(CCS(C)(=O)=O)c1 + ClCl (chlorine) → CC(=O)Nc1cc(CCS(C)(=O)=O)ccc1Cl + Cl (hydrogen chloride),chlorination of the aromatic ring,-30.1,-29.4
CC(=O)Nc1cccc(CCS(C)(=O)=O)c1 + C (methane) → CC(=O)Nc1cccc(C)c1 + CCS(C)(=O)=O,exchange of groups with methane,4.3,0.1
CC(C)N1CCN(C=O)CC1 + ClCl (chlorine) → CC(C)(Cl)N1CCN(C=O)CC1 + Cl (hydrogen chloride),chlorination of a saturated carbon,-32.5,-31.1
CC(C)N1CCN(C=O)CC1 + C (methane) → CC (ethane) + CCN1CCN(C=O)CC1,exchange of groups with methane,3.0,1.9
CC(C)N1CCN(C=O)CC1 + ClCl (chlorine) → CC(C)N1CCN(C=O)C(Cl)C1 + Cl (hydrogen chloride),chlorination of a saturated carbon,-31.4,-30.8
CC(C)N1CCN(C=O)CC1 + OO (hydrogen peroxide) → CC(C)N1CCN(C(=O)O)CC1 + O (water),oxidation of the C(=O)-H group with hydrogen peroxide,-82.7,-81.3
CC(C)CNC(=O)c1cccc(N)c1 + O[N+](=O)[O-] (nitric acid) → CC(C)CNC(=O)c1cccc(N)c1[N+](=O)[O-] + O (water),nitration of the aromatic ring with nitric acid,-26.5,-24.2
CC(C)CNC(=O)c1cccc(N)c1 + O[N+](=O)[O-] (nitric acid) → CC(C)CNC(=O)c1ccc([N+](=O)[O-])c(N)c1 + O (water),nitration of the aromatic ring with nitric acid,-31.8,-30.5
CC(C)CNC(=O)c1cccc(N)c1 + C (methane) → CCC (propane) + CCNC(=O)c1cccc(N)c1,exchange of groups with methane,4.8,2.8
CC(C)CNC(=O)c1cccc(N)c1 + O (water) → CC(C)CN + Nc1cccc(C(=O)O)c1,hydrolysis of the C(=O)-N bond,6.5,4.9
CC(C)CNC(=O)c1cccc(N)c1 + ClCl (chlorine) → CC(C)CNC(=O)c1cc(N)ccc1Cl + Cl (hydrogen chloride),chlorination of the aromatic ring,-27.4,-26.5
CC(C)CNC(=O)c1cccc(N)c1 + ClCl (chlorine) → CC(C)(Cl)CNC(=O)c1cccc(N)c1 + Cl (hydrogen chloride),chlorination of a saturated carbon,-34.9,-33.5
CC(C)CNC(=O)c1cccc(N)c1 + ClCl (chlorine) → CC(C)CNC(=O)c1cc(N)cc(Cl)c1 + Cl (hydrogen chloride),chlorination of the aromatic ring,-29.5,-28.8
CC(C)CNC(=O)c1cccc(N)c1 + ClCl (chlorine) → CC(CCl)CNC(=O)c1cccc(N)c1 + Cl (hydrogen chloride),chlorination of a saturated carbon,-29.4,-28.2
COCNC(=O)NCS(C)(=O)=O + O (water) → COCN + CS(=O)(=O)CNC(=O)O,hydrolysis of the C(=O)-N bond,4.6,2.5
COCNC(=O)NCS(C)(=O)=O + ClCl (chlorine) → COC(Cl)NC(=O)NCS(C)(=O)=O + Cl (hydrogen chloride),chlorination of a saturated carbon,-29.8,-29.1
COCNC(=O)NCS(C)(=O)=O + ClCl (chlorine) → CS(=O)(=O)CNC(=O)NCOCCl + Cl (hydrogen chloride),chlorination of a saturated carbon,-30.0,-29.4
COCNC(=O)NCS(C)(=O)=O + O (water) → COCNC(=O)O + CS(=O)(=O)CN,hydrolysis of the C(=O)-N bond,4.6,2.4
CSC(Br)CC=O + C (methane) → CC=O (acetaldehyde) + CSC(C)Br,exchange of groups with methane,0.7,-1.4
CSC(Br)CC=O + OO (hydrogen peroxide) → CS(=O)C(Br)CC=O + O (water),oxidation of the sulfur atom with hydrogen peroxide,-51.6,-50.0
CSC(Br)CC=O + C#N (hydrogen cyanide) → CSC(Br)CC(O)C#N,addition of hydrogen cyanide to the carbonyl group,-14.3,-3.3
CSC(Br)CC=O + N (ammonia) → CSC(N)CC=O + Br (hydrogen bromide),exchange of bromine for amino,1.6,2.6
CSC(Br)CC=O → CSC=CC=O + Br (hydrogen bromide),loss of hydrogen bromide,11.0,0.0
CSC(Br)CC=O + NO (hydroxylamine) → CSC(Br)CC=NO + O (water),oxime formation,-13.2,-11.6
CSC(Br)CC=O + ClCl (chlorine) → O=CCC(Br)SCCl + Cl (hydrogen chloride),chlorination of a saturated carbon,-25.8,-25.1
CSC(Br)CC=O + OO (hydrogen peroxide) → CSC(Br)CC(=O)O + O (water),oxidation of the C(=O)-H group with hydrogen peroxide,-88.7,-87.3